# Vibrations, computed (isolated molecules, harmonic)

## O=C(NC1CCCC1)c1ccc[nH]1, C10H14N2O

Frequencies (harmonic, cm-1): 25, 40, 43, 74, 86, 169, 180, 250, 294, 365, 399, 453, 498, 588, 596, 627, 633, 661, 743, 769, 771, 822, 826, 834, 884, 899, 902, 916, 964, 967, 986, 1007, 1058, 1059, 1097, 1119, 1132, 1145, 1200, 1210, 1224, 1242, 1278, 1289, 1296, 1314, 1329, 1343, 1350, 1359, 1409, 1452, 1478, 1487, 1490, 1500, 1503, 1526, 1555, 1604, 1710, 3027, 3032, 3056, 3070, 3076, 3098, 3109, 3116, 3124, 3240, 3258, 3277, 3642, 3652
Zero-point energy: 609 kJ/mol
Entropy at 298.15 K (vibrations below 60 cm^-1 counted as 60): 463.0 J/(mol K)
Rotational constants (GHz): 2.561, 0.349, 0.325

## O=C(NC1CCCC1)c1ccccc1, C12H15NO

Frequencies (harmonic, cm-1): 33, 45, 52, 70, 98, 167, 179, 243, 287, 370, 395, 411, 428, 455, 516, 625, 637, 681, 694, 704, 724, 804, 816, 826, 864, 865, 899, 912, 923, 947, 966, 995, 1012, 1017, 1028, 1034, 1050, 1069, 1098, 1104, 1157, 1174, 1196, 1198, 1218, 1246, 1253, 1279, 1316, 1320, 1325, 1330, 1350, 1354, 1359, 1397, 1480, 1489, 1500, 1501, 1518, 1526, 1548, 1629, 1652, 1730, 3050, 3052, 3057, 3070, 3085, 3092, 3105, 3119, 3132, 3176, 3186, 3196, 3206, 3213, 3641
Zero-point energy: 655 kJ/mol
Entropy at 298.15 K (vibrations below 60 cm^-1 counted as 60): 471.3 J/(mol K)
Rotational constants (GHz): 1.665, 0.355, 0.319